Computed bonds broken and formed (gas phase, 298.15 K, bond dissociation enthalpies in kJ/mol, from a machine-learned potential, ±2 kJ/mol):

N#CC1CCNCC1 + hydrogen fluoride, F -> N#CC1CCN(F)CC1 + hydrogen, [H][H]
Broken: N-H in N#CC1CCNCC1 401, F-H in hydrogen fluoride, F 570
Formed: N-F in N#CC1CCN(F)CC1 300, H-H in hydrogen, [H][H] 435
ΔH = 971 - 735 = 236 kJ/mol